# Bond lengths and angles (calculated, isolated molecules, atoms numbered as in the SMILES, hydrogens last)

## O=C1N[C@@H](c2ccc(F)cc2)[C@H]1CCO

{"bond": "O1=C2", "length_angstrom": 1.208}
{"bond": "C2-N3", "length_angstrom": 1.361}
{"bond": "N3-C4", "length_angstrom": 1.463}
{"bond": "C4-C5", "length_angstrom": 1.500}
{"bond": "C5:C6", "length_angstrom": 1.394}
{"bond": "C6:C7", "length_angstrom": 1.390}
{"bond": "C7:C8", "length_angstrom": 1.383}
{"bond": "C8-F9", "length_angstrom": 1.342}
{"bond": "C8:C10", "length_angstrom": 1.383}
{"bond": "C10:C11", "length_angstrom": 1.390}
{"bond": "C4-C12", "length_angstrom": 1.573}
{"bond": "C12-C13", "length_angstrom": 1.516}
{"bond": "C13-C14", "length_angstrom": 1.525}
{"bond": "C14-O15", "length_angstrom": 1.410}
{"bond": "C12-C2", "length_angstrom": 1.535}
{"bond": "C11:C5", "length_angstrom": 1.394}

{"angle": "O1-C2-N3", "value_degrees": 132.6}
{"angle": "O1-C2-C12", "value_degrees": 135.4}
{"angle": "N3-C2-C12", "value_degrees": 92.0}
{"angle": "C2-N3-C4", "value_degrees": 96.1}
{"angle": "N3-C4-C5", "value_degrees": 116.1}
{"angle": "N3-C4-C12", "value_degrees": 86.8}
{"angle": "C5-C4-C12", "value_degrees": 117.9}
{"angle": "C4-C5-C6", "value_degrees": 119.2}
{"angle": "C4-C5-C11", "value_degrees": 121.8}
{"angle": "C6-C5-C11", "value_degrees": 118.9}
{"angle": "C5-C6-C7", "value_degrees": 121.1}
{"angle": "C6-C7-C8", "value_degrees": 118.3}
{"angle": "C7-C8-F9", "value_degrees": 118.8}
{"angle": "C7-C8-C10", "value_degrees": 122.3}

## CC(C)(C)c1ccc(Br)nn1

{"bond": "C1-C2", "length_angstrom": 1.525}
{"bond": "C2-C3", "length_angstrom": 1.531}
{"bond": "C2-C4", "length_angstrom": 1.531}
{"bond": "C2-C5", "length_angstrom": 1.521}
{"bond": "C5:C6", "length_angstrom": 1.401}
{"bond": "C6:C7", "length_angstrom": 1.375}
{"bond": "C7:C8", "length_angstrom": 1.393}
{"bond": "C8-Br9", "length_angstrom": 1.885}
{"bond": "C8:N10", "length_angstrom": 1.318}
{"bond": "N10:N11", "length_angstrom": 1.334}
{"bond": "N11:C5", "length_angstrom": 1.334}

{"angle": "C1-C2-C3", "value_degrees": 109.2}
{"angle": "C1-C2-C4", "value_degrees": 109.2}
{"angle": "C1-C2-C5", "value_degrees": 111.8}
{"angle": "C3-C2-C4", "value_degrees": 109.5}
{"angle": "C3-C2-C5", "value_degrees": 108.5}
{"angle": "C4-C2-C5", "value_degrees": 108.5}
{"angle": "C2-C5-C6", "value_degrees": 123.9}
{"angle": "C2-C5-N11", "value_degrees": 114.7}
{"angle": "C6-C5-N11", "value_degrees": 121.4}
{"angle": "C5-C6-C7", "value_degrees": 118.2}
{"angle": "C6-C7-C8", "value_degrees": 116.2}
{"angle": "C7-C8-Br9", "value_degrees": 119.5}
{"angle": "C7-C8-N10", "value_degrees": 124.4}
{"angle": "Br9-C8-N10", "value_degrees": 116.1}

## CC(=O)O[C@@H](CN(C)C)C(F)(F)F

{"bond": "C1-C2", "length_angstrom": 1.495}
{"bond": "C2=O3", "length_angstrom": 1.201}
{"bond": "C2-O4", "length_angstrom": 1.357}
{"bond": "O4-C5", "length_angstrom": 1.419}
{"bond": "C5-C6", "length_angstrom": 1.520}
{"bond": "C6-N7", "length_angstrom": 1.450}
{"bond": "N7-C8", "length_angstrom": 1.453}
{"bond": "N7-C9", "length_angstrom": 1.455}
{"bond": "C5-C10", "length_angstrom": 1.516}
{"bond": "C10-F11", "length_angstrom": 1.332}
{"bond": "C10-F12", "length_angstrom": 1.335}
{"bond": "C10-F13", "length_angstrom": 1.338}

{"angle": "C1-C2-O3", "value_degrees": 125.9}
{"angle": "C1-C2-O4", "value_degrees": 110.3}
{"angle": "O3-C2-O4", "value_degrees": 123.8}
{"angle": "C2-O4-C5", "value_degrees": 116.0}
{"angle": "O4-C5-C6", "value_degrees": 109.3}
{"angle": "O4-C5-C10", "value_degrees": 106.6}
{"angle": "C6-C5-C10", "value_degrees": 111.8}
{"angle": "C5-C6-N7", "value_degrees": 111.2}
{"angle": "C6-N7-C8", "value_degrees": 110.1}
{"angle": "C6-N7-C9", "value_degrees": 111.7}
{"angle": "C8-N7-C9", "value_degrees": 110.0}
{"angle": "C5-C10-F11", "value_degrees": 111.4}
{"angle": "C5-C10-F12", "value_degrees": 112.4}
{"angle": "C5-C10-F13", "value_degrees": 110.0}